Relaxed molecules: calculated positions (Å); atoms in the order of the SMILES, hydrogens last

{"atoms": ["C", "Si", "C", "C", "N", "C", "C", "C", "C", "C", "C", "C", "N", "O", "O", "C", "C", "H", "H", "H", "H", "H", "H", "H", "H", "H", "H", "H", "H", "H", "H", "H", "H"],
 "positions": [[0.862, 2.717, 0.163], [0.653, 2.387, 1.991], [2.305, 2.417, 2.844], [-0.509, 3.63, 2.74], [-0.031, 0.804, 2.299], [-0.36, -0.013, 1.379], [-0.946, -1.316, 1.699], [-1.219, -2.298, 0.822], [-0.892, -2.321, -0.612], [0.335, -1.862, -1.106], [0.615, -1.899, -2.464], [-0.341, -2.413, -3.325], [-0.049, -2.459, -4.762], [-0.891, -2.958, -5.494], [1.017, -1.995, -5.138], [-1.557, -2.903, -2.872], [-1.82, -2.859, -1.511], [1.529, 1.992, -0.306], [-0.091, 2.692, -0.367], [1.296, 3.706, 0.008], [2.194, 2.185, 3.903], [2.772, 3.4, 2.759], [2.986, 1.685, 2.408], [-0.664, 3.427, 3.8], [-1.481, 3.608, 2.248], [-0.108, 4.641, 2.644], [-0.255, 0.223, 0.313], [-1.214, -1.448, 2.74], [-1.749, -3.169, 1.188], [1.085, -1.503, -0.418], [1.558, -1.555, -2.858], [-2.268, -3.304, -3.576], [-2.763, -3.235, -1.139]]}

Bonds of each atom but hydrogen, with their lengths:
C1: Si2 1.869, H18 1.091, H19 1.091, H20 1.091
Si2: C1 1.869, C3 1.859, C4 1.859, N5 1.752
C3: Si2 1.859, H21 1.090, H22 1.092, H23 1.091
C4: Si2 1.859, H24 1.090, H25 1.090, H26 1.092
N5: Si2 1.752, C6 1.274
C6: N5 1.274, C7 1.464, H27 1.097
C7: C6 1.464, C8 1.345, H28 1.083
C8: C7 1.345, C9 1.471, H29 1.083
C9: C8 1.471, C10 1.400, C17 1.400
C10: C9 1.400, C11 1.387, H30 1.079
C11: C10 1.387, C12 1.385, H31 1.078
C12: C11 1.385, N13 1.467, C16 1.387
N13: C12 1.467, O14 1.222, O15 1.222
O14: N13 1.222
O15: N13 1.222
C16: C12 1.387, C17 1.387, H32 1.078
C17: C9 1.400, C16 1.387, H33 1.081

Double bonds: N5=C6, C7=C8, N13=O14
Aromatic bonds: C9:C10, C9:C17, C10:C11, C11:C12, C12:C16, C16:C17

N5=C6 E: Si2 and C7 on opposite sides
C7=C8 Z: C6 and C9 on the same side

SMILES: C[Si](C)(C)/N=C/C=C\c1ccc([N+](=O)[O-])cc1

{"atoms": ["C", "C", "C", "C", "C", "O", "C", "C", "C", "N", "C", "C", "N", "O", "O", "H", "H", "H", "H", "H", "H", "H", "H"],
 "positions": [[-1.284, 3.704, -2.445], [-0.773, 3.062, -1.386], [-0.936, 1.632, -1.245], [-0.511, 0.843, -0.246], [-0.811, -0.622, -0.219], [-1.77, -1.044, -0.831], [0.117, -1.546, 0.492], [1.475, -1.277, 0.636], [2.276, -2.234, 1.249], [1.815, -3.393, 1.723], [0.509, -3.635, 1.58], [-0.374, -2.758, 0.966], [0.166, 1.398, 0.921], [1.077, 2.199, 0.756], [-0.247, 1.009, 2.004], [-1.817, 3.17, -3.22], [-1.175, 4.772, -2.557], [-0.23, 3.602, -0.625], [-1.495, 1.117, -2.018], [1.919, -0.362, 0.272], [3.337, -2.06, 1.367], [0.155, -4.58, 1.971], [-1.421, -2.999, 0.857]]}

Bonds of each atom but hydrogen, with their lengths:
C1: C2 1.340, H16 1.082, H17 1.079
C2: C1 1.340, C3 1.446, H18 1.080
C3: C2 1.446, C4 1.342, H19 1.084
C4: C3 1.342, C5 1.496, N13 1.459
C5: C4 1.496, O6 1.213, C7 1.490
O6: C5 1.213
C7: C5 1.490, C8 1.392, C12 1.391
C8: C7 1.392, C9 1.390, H20 1.080
C9: C8 1.390, N10 1.334, H21 1.082
N10: C9 1.334, C11 1.336
C11: N10 1.336, C12 1.388, H22 1.082
C12: C7 1.391, C11 1.388, H23 1.080
N13: C4 1.459, O14 1.224, O15 1.223
O14: N13 1.224
O15: N13 1.223

Double bonds: C1=C2, C3=C4, C5=O6, N13=O14
Aromatic bonds: C7:C8, C7:C12, C8:C9, C9:N10, N10:C11, C11:C12

C3=C4 Z: C2 and N13 on the same side

SMILES: C=C/C=C(/C(=O)c1ccncc1)[N+](=O)[O-]